Bond dissociation enthalpy by substituent (computed, isolated molecules, 298.15 K, machine-learned potential, ±0.5 kcal/mol)

substituent      molecule                   product                      bond dissociation enthalpy (kcal/mol)
amino            NC1CCC(=O)CC1              N[C]1CCC(=O)CC1 + [H]        91.3
cyano            N#CC1CCC(=O)CC1            N#C[C]1CCC(=O)CC1 + [H]      91.5
methoxycarbonyl  COC(=O)C1CCC(=O)CC1        COC(=O)[C]1CCC(=O)CC1 + [H]  91.8
carbamoyl        NC(=O)C1CCC(=O)CC1         NC(=O)[C]1CCC(=O)CC1 + [H]   93.0
H                cyclohexanone, O=C1CCCCC1  O=C1CC[CH]CC1 + [H]          99.5